# Computed bond strengths (isolated molecules, 298.15 K, some bonds left out, ±2 kJ/mol)

## CCC(C)CCC(C)=O

| bond | radicals formed | bond dissociation enthalpy (kJ/mol) |
| --- | --- | --- |
| C-C | methyl radical ([CH3]) + [CH2]C(C)CCC(C)=O | 372 |
| C-C | ethyl radical ([CH2]C) + C[CH]CCC(C)=O | 362 |
| C-C | CC[CH]CCC(C)=O + methyl radical ([CH3]) | 366 |
| C-C | C[CH]CC + [CH2]CC(C)=O | 363 |
| C-C | [CH2]C(C)CC + [CH2]C(C)=O | 349 |
| C-C | [CH2]CC(C)CC + acetyl radical (C[C]=O) | 350 |
| C-C | CCC(C)CC[C]=O + methyl radical ([CH3]) | 353 |
| C-H | [CH2]CC(C)CCC(C)=O + hydrogen atom ([H]) | 423 |
| C-H | C[CH]C(C)CCC(C)=O + hydrogen atom ([H]) | 412 |
| C-H | CC[C](C)CCC(C)=O + hydrogen atom ([H]) | 406 |
| C-H | [CH2]C(CC)CCC(C)=O + hydrogen atom ([H]) | 424 |
| C-H | CCC(C)[CH]CC(C)=O + hydrogen atom ([H]) | 414 |
| C-H | CCC(C)C[CH]C(C)=O + hydrogen atom ([H]) | 381 |
| C-H | [CH2]C(=O)CCC(C)CC + hydrogen atom ([H]) | 405 |

## CCC(C)CCC(C)C

| bond | radicals formed | bond dissociation enthalpy (kJ/mol) |
| --- | --- | --- |
| C-C | methyl radical ([CH3]) + [CH2]C(C)CCC(C)C | 373 |
| C-C | ethyl radical ([CH2]C) + C[CH]CCC(C)C | 361 |
| C-C | CC[CH]CCC(C)C + methyl radical ([CH3]) | 366 |
| C-C | C[CH]CC + [CH2]CC(C)C | 362 |
| C-C | [CH2]C(C)CC + [CH2]C(C)C | 370 |
| C-C | [CH2]CC(C)CC + isopropyl radical (C[CH]C) | 364 |
| C-C | C[CH]CCC(C)CC + methyl radical ([CH3]) | 368 |
| C-H | [CH2]CC(C)CCC(C)C + hydrogen atom ([H]) | 422 |
| C-H | C[CH]C(C)CCC(C)C + hydrogen atom ([H]) | 411 |
| C-H | CC[C](C)CCC(C)C + hydrogen atom ([H]) | 405 |
| C-H | CCC(C)[CH]CC(C)C + hydrogen atom ([H]) | 412 |
| C-H | CCC(C)C[CH]C(C)C + hydrogen atom ([H]) | 412 |
| C-H | CCC(C)CC[C](C)C + hydrogen atom ([H]) | 404 |
| C-H | [CH2]C(C)CCC(C)CC + hydrogen atom ([H]) | 426 |

## CCC(C)CCC(F)(F)F

| bond | radicals formed | bond dissociation enthalpy (kJ/mol) |
| --- | --- | --- |
| C-C | methyl radical ([CH3]) + [CH2]C(C)CCC(F)(F)F | 373 |
| C-C | ethyl radical ([CH2]C) + C[CH]CCC(F)(F)F | 362 |
| C-C | CC[CH]CCC(F)(F)F + methyl radical ([CH3]) | 367 |
| C-C | C[CH]CC + [CH2]CC(F)(F)F | 368 |
| C-C | [CH2]C(C)CC + [CH2]C(F)(F)F | 388 |
| C-C | [CH2]CC(C)CC + F[C](F)F | 426 |
| C-F | CCC(C)CC[C](F)F + fluorine atom ([F]) | 535 |
| C-H | [CH2]CC(C)CCC(F)(F)F + hydrogen atom ([H]) | 422 |
| C-H | C[CH]C(C)CCC(F)(F)F + hydrogen atom ([H]) | 410 |
| C-H | CC[C](C)CCC(F)(F)F + hydrogen atom ([H]) | 406 |
| C-H | [CH2]C(CC)CCC(F)(F)F + hydrogen atom ([H]) | 423 |
| C-H | CCC(C)[CH]CC(F)(F)F + hydrogen atom ([H]) | 415 |
| C-H | CCC(C)C[CH]C(F)(F)F + hydrogen atom ([H]) | 425 |

## CCC(C)CCCl

| bond | radicals formed | bond dissociation enthalpy (kJ/mol) |
| --- | --- | --- |
| C-C | methyl radical ([CH3]) + [CH2]C(C)CCCl | 373 |
| C-C | ethyl radical ([CH2]C) + C[CH]CCCl | 364 |
| C-C | CC[CH]CCCl + methyl radical ([CH3]) | 369 |
| C-C | C[CH]CC + [CH2]CCl | 364 |
| C-C | [CH2]C(C)CC + [CH2]Cl | 370 |
| C-Cl | [CH2]CC(C)CC + chlorine atom ([Cl]) | 356 |
| C-H | [CH2]CC(C)CCCl + hydrogen atom ([H]) | 422 |
| C-H | C[CH]C(C)CCCl + hydrogen atom ([H]) | 413 |
| C-H | CC[C](C)CCCl + hydrogen atom ([H]) | 406 |
| C-H | [CH2]C(CC)CCCl + hydrogen atom ([H]) | 423 |
| C-H | CCC(C)[CH]CCl + hydrogen atom ([H]) | 409 |
| C-H | CCC(C)C[CH]Cl + hydrogen atom ([H]) | 406 |

## CCC(C)CCF

| bond | radicals formed | bond dissociation enthalpy (kJ/mol) |
| --- | --- | --- |
| C-C | methyl radical ([CH3]) + [CH2]C(C)CCF | 370 |
| C-C | ethyl radical ([CH2]C) + C[CH]CCF | 360 |
| C-C | CC[CH]CCF + methyl radical ([CH3]) | 365 |
| C-C | C[CH]CC + [CH2]CF | 365 |
| C-C | [CH2]C(C)CC + [CH2]F | 381 |
| C-F | [CH2]CC(C)CC + fluorine atom ([F]) | 471 |
| C-H | [CH2]CC(C)CCF + hydrogen atom ([H]) | 419 |
| C-H | C[CH]C(C)CCF + hydrogen atom ([H]) | 410 |
| C-H | CC[C](C)CCF + hydrogen atom ([H]) | 403 |
| C-H | [CH2]C(CC)CCF + hydrogen atom ([H]) | 423 |
| C-H | CCC(C)[CH]CF + hydrogen atom ([H]) | 414 |
| C-H | CCC(C)C[CH]F + hydrogen atom ([H]) | 412 |

## CCC(C)CCNC(C)=O

| bond | radicals formed | bond dissociation enthalpy (kJ/mol) |
| --- | --- | --- |
| C-C | methyl radical ([CH3]) + [CH2]C(C)CCNC(C)=O | 370 |
| C-C | ethyl radical ([CH2]C) + C[CH]CCNC(C)=O | 361 |
| C-C | CC[CH]CCNC(C)=O + methyl radical ([CH3]) | 367 |
| C-C | C[CH]CC + [CH2]CNC(C)=O | 366 |
| C-C | [CH2]C(C)CC + [CH2]NC(C)=O | 346 |
| C-N | [CH2]CC(C)CC + CC([NH])=O | 400 |
| C-N | CCC(C)CC[NH] + acetyl radical (C[C]=O) | 403 |
| C-C | CCC(C)CCN[C]=O + methyl radical ([CH3]) | 366 |
| C-H | [CH2]CC(C)CCNC(C)=O + hydrogen atom ([H]) | 423 |
| C-H | C[CH]C(C)CCNC(C)=O + hydrogen atom ([H]) | 410 |
| C-H | CC[C](C)CCNC(C)=O + hydrogen atom ([H]) | 402 |
| C-H | [CH2]C(CC)CCNC(C)=O + hydrogen atom ([H]) | 422 |
| C-H | CCC(C)[CH]CNC(C)=O + hydrogen atom ([H]) | 417 |
| C-H | CCC(C)C[CH]NC(C)=O + hydrogen atom ([H]) | 388 |
| N-H | CCC(C)CC[N]C(C)=O + hydrogen atom ([H]) | 450 |
| C-H | [CH2]C(=O)NCCC(C)CC + hydrogen atom ([H]) | 412 |

## CCC(C)CCS(C)(=O)=O

| bond | radicals formed | bond dissociation enthalpy (kJ/mol) |
| --- | --- | --- |
| C-C | methyl radical ([CH3]) + [CH2]C(C)CCS(C)(=O)=O | 373 |
| C-C | ethyl radical ([CH2]C) + C[CH]CCS(C)(=O)=O | 364 |
| C-C | CC[CH]CCS(C)(=O)=O + methyl radical ([CH3]) | 368 |
| C-C | C[CH]CC + [CH2]CS(C)(=O)=O | 361 |
| C-C | [CH2]C(C)CC + [CH2]S(C)(=O)=O | 387 |
| C-S | [CH2]CC(C)CC + C[S](=O)=O | 303 |
| C-S | CCC(C)CC[S](=O)=O + methyl radical ([CH3]) | 298 |
| C-H | [CH2]CC(C)CCS(C)(=O)=O + hydrogen atom ([H]) | 423 |
| C-H | C[CH]C(C)CCS(C)(=O)=O + hydrogen atom ([H]) | 410 |
| C-H | CC[C](C)CCS(C)(=O)=O + hydrogen atom ([H]) | 405 |
| C-H | [CH2]C(CC)CCS(C)(=O)=O + hydrogen atom ([H]) | 423 |
| C-H | CCC(C)[CH]CS(C)(=O)=O + hydrogen atom ([H]) | 407 |
| C-H | CCC(C)C[CH]S(C)(=O)=O + hydrogen atom ([H]) | 419 |
| C-H | [CH2]S(=O)(=O)CCC(C)CC + hydrogen atom ([H]) | 436 |

## CCC(C)CCSC

| bond | radicals formed | bond dissociation enthalpy (kJ/mol) |
| --- | --- | --- |
| C-C | methyl radical ([CH3]) + [CH2]C(C)CCSC | 373 |
| C-C | ethyl radical ([CH2]C) + C[CH]CCSC | 363 |
| C-C | CC[CH]CCSC + methyl radical ([CH3]) | 367 |
| C-C | C[CH]CC + [CH2]CSC | 360 |
| C-C | [CH2]C(C)CC + [CH2]SC | 340 |
| C-S | [CH2]CC(C)CC + C[S] | 305 |
| C-S | CCC(C)CC[S] + methyl radical ([CH3]) | 306 |
| C-H | [CH2]CC(C)CCSC + hydrogen atom ([H]) | 421 |
| C-H | C[CH]C(C)CCSC + hydrogen atom ([H]) | 412 |
| C-H | CC[C](C)CCSC + hydrogen atom ([H]) | 404 |
| C-H | [CH2]C(CC)CCSC + hydrogen atom ([H]) | 425 |
| C-H | CCC(C)[CH]CSC + hydrogen atom ([H]) | 408 |
| C-H | CCC(C)C[CH]SC + hydrogen atom ([H]) | 386 |
| C-H | [CH2]SCCC(C)CC + hydrogen atom ([H]) | 390 |